**Electron affinities of radicals, computed (isolated molecules, 298.15 K, machine-learned potential, ±0.02 eV)**

radical	anion	electron affinity (eV)
C1CC2OCSCC2[N]1	C1CC2OCSCC2[N-]1	1.032
C1CC2OCOC2C[N]1	C1CC2OCOC2C[N-]1	1.052